**Computed isomers (isolated molecules, 298.15 K)**

**C5H10O3S (±0.19 kcal/mol)**

isomer: ΔH relative to the lowest isomer listed (kcal/mol)
COC/C=C/S(C)(=O)=O: 0.0
COC/C=C\S(C)(=O)=O: 2.9

**C9H12 (±0.4 kcal/mol)**

C=C[C@H]1C=C(C(=C)C)C1: 7.1
C=CC1=C[C@H](C(=C)C)C1: 7.2
C#CCC1=CCC[C@H]1C: 1.2
C#CC[C@H]1CCC=C1C: 0.0

**C5H8N2O3S (±0.2 kcal/mol)**

O=C(O)[C@H]1O[C@@H]2NCN[C@H]2S1: 19.8
O=C(O)[C@H]1O[C@@H]2NCN[C@@H]2S1: 0.0
O=C(O)[C@H]1O[C@H]2NCN[C@@H]2S1: 20.2
O=C(O)[C@H]1O[C@H]2NCN[C@H]2S1: 0.3

**C9H18NOP (±0.2 kcal/mol)**

C=C[C@H](COC)N/C=C/P(C)C: 0.0
C=C[C@H](COC)N/C=C\P(C)C: 0.6

**C16H19N3O3 (±0.3 kcal/mol)**

CC(=O)c1cccc(/N=N/[C@H]2OCC[C@]3(C=O)NCC[C@H]23)c1: 0.0
CC(=O)c1cccc(/N=N/[C@H]2OCC[C@@]3(C=O)NCC[C@H]23)c1: 4.3
CC(=O)c1cccc(/N=N/[C@H]2OCC[C@@]3(C=O)NCC[C@@H]23)c1: 0.7
CC(=O)c1cccc(/N=N/[C@H]2OCC[C@]3(C=O)NCC[C@@H]23)c1: 1.7

**C5H5F3O (±0.4 kcal/mol)**

CO[C@H]1C=C1C(F)(F)F: 54.9
COC#CCC(F)(F)F: 41.7
C/C(C=O)=C\C(F)(F)F: 0.0
CC(=C=O)CC(F)(F)F: 0.8
C=C[C@H](C=O)C(F)(F)F: 5.7

**C6H8BrN3 (±0.5 kcal/mol)**

CN(C)c1nccc(Br)n1: 0.0
CN(C)c1ncc(Br)cn1: 3.5
CN(C)c1cnc(Br)nc1: 14.8
CN(C)c1cnc(Br)cn1: 11.4

**C7H10F2N4O2 (±0.7 kcal/mol)**

CC(C)(C)/C(=N/OC(F)F)c1nnno1: 57.4
C[C@H](CCOC(=O)c1nn[nH]n1)C(F)F: 0.0